## Calculated length of the C=O bond by substituent (isolated molecules)

| substituent | molecule | length of the C=O bond (Å) |
| --- | --- | --- |
| H | CC(=O)SCC#N | 1.202 |
| fluoromethyl | N#CCSC(=O)CCF | 1.203 |
| fluoro | N#CCSC(=O)CF | 1.203 |
| 2-thienyl | N#CCSC(=O)Cc1cccs1 | 1.204 |
| trimethylsilyl | C[Si](C)(C)CC(=O)SCC#N | 1.206 |